Conformers, calculated (gas phase, atoms numbered as in the SMILES, hydrogens last, ±0.4 kJ/mol):

N#C[C@H](Cl)[C@H]1CS[C@@H](/C=N/O)C1

| conformer | shape | relative energy (kJ/mol) |
| --- | --- | --- |
| 1 | C2-C3-C5-C6 -64°; S7-C8-C9-N10 -117°; C9-N10-O11-H19 -180° | 0.00 |
| 2 | C2-C3-C5-C6 -178°; S7-C8-C9-N10 -117°; C9-N10-O11-H19 -179° | 0.53 |
| 3 | C2-C3-C5-C6 59°; S7-C8-C9-N10 -118°; C9-N10-O11-H19 -179° | 1.59 |
| 4 | C2-C3-C5-C6 -178°; S7-C8-C9-N10 123°; C9-N10-O11-H19 -179° | 5.38 |
| 5 | C2-C3-C5-C6 -63°; S7-C8-C9-N10 124°; C9-N10-O11-H19 179° | 6.72 |

N#C[C@H](Cl)S(=O)(=O)c1nc(C(=O)Nc2ccnnc2)ns1

| conformer | shape | relative energy (kJ/mol) |
| --- | --- | --- |
| 1 | C2-C3-S5-O6 -169°; C3-S5-C8-N9 -52°; N9-C10-C11-O12 2°; C10-C11-N13-C14 180°; C11-N13-C14-C15 0° | 0.00 |
| 2 | C2-C3-S5-O6 178°; C3-S5-C8-N9 -54°; N9-C10-C11-O12 -175°; C10-C11-N13-C14 178°; C11-N13-C14-C15 -178°; hydrogen bond N13-H···N9 2.15 Å | 0.55 |
| 3 | C2-C3-S5-O6 -64°; C3-S5-C8-N9 51°; N9-C10-C11-O12 -3°; C10-C11-N13-C14 -180°; C11-N13-C14-C15 0° | 0.74 |
| 4 | C2-C3-S5-O6 55°; C3-S5-C8-N9 -50°; N9-C10-C11-O12 0°; C10-C11-N13-C14 -179°; C11-N13-C14-C15 178° | 5.77 |
| 5 | C2-C3-S5-O6 175°; C3-S5-C8-N9 86°; N9-C10-C11-O12 -179°; C10-C11-N13-C14 179°; C11-N13-C14-C15 -179°; hydrogen bond N13-H···N9 2.18 Å | 8.40 |

N#C[C@H](Cl)c1nnn(B(O)O)n1

| conformer | shape | relative energy (kJ/mol) |
| --- | --- | --- |
| 1 | C2-C3-C5-N6 46°; N7-N8-B9-O10 0°; N8-B9-O10-H14 0°; N8-B9-O11-H15 0° | 0.00 |
| 2 | C2-C3-C5-N6 -145°; N7-N8-B9-O10 0°; N8-B9-O10-H14 0°; N8-B9-O11-H15 -180° | 2.03 |
| 3 | C2-C3-C5-N6 50°; N7-N8-B9-O10 1°; N8-B9-O10-H14 -180°; N8-B9-O11-H15 0° | 4.98 |
| 4 | C2-C3-C5-N6 -146°; N7-N8-B9-O10 -178°; N8-B9-O10-H14 -179°; N8-B9-O11-H15 -179° | 25.45 |

15
N#C[C@H](Cl)c1nnn(B(O)O)n1 conformer 1, 0.00 kJ/mol
N -1.280 3.966 0.899
C -1.184 2.850 1.181
C -1.106 1.430 1.521
Cl -0.558 1.245 3.212
C -0.204 0.684 0.602
N 1.030 1.105 0.234
N 1.498 0.177 -0.544
N 0.565 -0.769 -0.633
B 0.740 -2.010 -1.452
O 1.882 -2.177 -2.130
O -0.252 -2.910 -1.474
N -0.525 -0.482 0.076
H -2.100 0.995 1.465
H 2.499 -1.450 -2.019
H -1.007 -2.653 -0.939

15
N#C[C@H](Cl)c1nnn(B(O)O)n1 conformer 2, 2.03 kJ/mol
N -1.009 -1.150 3.671
C -0.488 -0.292 3.099
C 0.207 0.788 2.402
Cl -0.695 2.318 2.619
C 0.396 0.500 0.954
N 1.502 0.902 0.279
N 1.321 0.513 -0.945
N 0.137 -0.105 -0.988
B -0.360 -0.685 -2.269
O 0.412 -0.561 -3.362
O -1.552 -1.293 -2.233
N -0.473 -0.133 0.192
H 1.182 0.941 2.855
H 1.234 -0.091 -3.191
H -1.813 -1.651 -3.084

15
N#C[C@H](Cl)c1nnn(B(O)O)n1 conformer 3, 4.98 kJ/mol
N -1.198 -0.467 -4.130
C -0.815 -0.911 -3.135
C -0.282 -1.468 -1.892
Cl -1.082 -3.028 -1.542
C -0.444 -0.534 -0.745
N -1.605 0.083 -0.416
N -1.348 0.788 0.643
N -0.061 0.593 0.935
B 0.687 1.212 2.064
O -0.004 2.022 2.876
O 1.993 0.921 2.194
N 0.541 -0.236 0.076
H 0.775 -1.681 -2.023
H 0.535 2.389 3.580
H 2.308 0.317 1.515

15
N#C[C@H](Cl)c1nnn(B(O)O)n1 conformer 4, 25.45 kJ/mol
N 2.031 1.284 3.141
C 0.946 1.043 2.826
C -0.439 0.780 2.439
Cl -1.083 -0.578 3.412
C -0.576 0.491 0.986
N -1.669 0.870 0.275
N -1.468 0.447 -0.934
N -0.280 -0.169 -0.934
B 0.318 -0.784 -2.146
O 1.503 -1.391 -1.952
O -0.409 -0.649 -3.272
N 0.309 -0.157 0.263
H -1.051 1.644 2.681
H 1.904 -1.783 -2.728
H -0.036 -1.049 -4.057

N#CC(F)(F)[C@]1(C#N)CC[C@H](CCO)C1

| conformer | shape | relative energy (kJ/mol) |
| --- | --- | --- |
| 1 | C2-C3-C6-C7 177°; C10-C11-C12-C13 172°; C11-C12-C13-O14 66°; C12-C13-O14-H25 178° | 0.00 |
| 2 | C2-C3-C6-C7 177°; C10-C11-C12-C13 62°; C11-C12-C13-O14 57°; C12-C13-O14-H25 176° | 0.04 |
| 3 | C2-C3-C6-C7 177°; C10-C11-C12-C13 75°; C11-C12-C13-O14 -64°; C12-C13-O14-H25 -175° | 1.85 |
| 4 | C2-C3-C6-C7 -65°; C10-C11-C12-C13 75°; C11-C12-C13-O14 -65°; C12-C13-O14-H25 -176° | 3.38 |
| 5 | C2-C3-C6-C7 63°; C10-C11-C12-C13 173°; C11-C12-C13-O14 67°; C12-C13-O14-H25 177° | 4.66 |

N#CC(F)(F)[C@]1(C#N)CC[C@@H](CCO)C1

| conformer | shape | relative energy (kJ/mol) |
| --- | --- | --- |
| 1 | C2-C3-C6-C7 -176°; C10-C11-C12-C13 -170°; C11-C12-C13-O14 -64°; C12-C13-O14-H25 -178° | 0.00 |
| 2 | C2-C3-C6-C7 -178°; C10-C11-C12-C13 180°; C11-C12-C13-O14 58°; C12-C13-O14-H25 179° | 1.14 |
| 3 | C2-C3-C6-C7 -176°; C10-C11-C12-C13 -60°; C11-C12-C13-O14 -55°; C12-C13-O14-H25 -68° | 2.55 |
| 4 | C2-C3-C6-C7 65°; C10-C11-C12-C13 -170°; C11-C12-C13-O14 -64°; C12-C13-O14-H25 -176° | 2.61 |
| 5 | C2-C3-C6-C7 -177°; C10-C11-C12-C13 -172°; C11-C12-C13-O14 -63°; C12-C13-O14-H25 -74° | 2.83 |

N#CC(F)(F)[C@H]1N[C@](N)(CO)[C@@H](Cl)C[C@@H]1NN

| conformer | shape | relative energy (kJ/mol) |
| --- | --- | --- |
| 1 | C2-C3-C6-N7 -70°; N7-C8-N9-H20 52°; N7-C8-C10-O11 55°; C8-C10-O11-H24 48°; C14-C15-N16-N17 145°; C3 on C6 equatorial; N9 on C8 equatorial; C10 on C8 axial; Cl13 on C12 axial; N16 on C15 equatorial; hydrogen bond O11-H···N9 2.24 Å | 0.00 |
| 2 | C2-C3-C6-N7 -94°; N7-C8-N9-H20 -75°; N7-C8-C10-O11 62°; C8-C10-O11-H24 179°; C14-C15-N16-N17 58°; C3 on C6 axial; N9 on C8 axial; C10 on C8 equatorial; Cl13 on C12 equatorial; N16 on C15 axial | 2.37 |
| 3 | C2-C3-C6-N7 167°; N7-C8-N9-H20 41°; N7-C8-C10-O11 57°; C8-C10-O11-H24 48°; C14-C15-N16-N17 -53°; hydrogen bond O11-H···N9 2.24 Å | 6.35 |
| 4 | C2-C3-C6-N7 -94°; N7-C8-N9-H20 -76°; N7-C8-C10-O11 62°; C8-C10-O11-H24 178°; C14-C15-N16-N17 -59°; C3 on C6 axial; N9 on C8 axial; C10 on C8 equatorial; Cl13 on C12 equatorial; N16 on C15 axial | 6.46 |
| 5 | C2-C3-C6-N7 164°; N7-C8-N9-H20 170°; N7-C8-C10-O11 54°; C8-C10-O11-H24 48°; C14-C15-N16-N17 139°; C3 on C6 equatorial; N9 on C8 equatorial; C10 on C8 axial; Cl13 on C12 axial; N16 on C15 equatorial; hydrogen bond O11-H···N9 2.25 Å | 15.31 |